## Geometry and vibrations (computed, isolated molecules, Å, at the energy minimum)

### NCc1nnccc1CO, C6H9N3O

Harmonic vibrations (cm^-1): 83, 117, 123, 229, 269, 291, 328, 360, 403, 504, 519, 636, 643, 746, 787, 806, 867, 899, 906, 989, 997, 1016, 1038, 1070, 1086, 1132, 1160, 1216, 1222, 1248, 1289, 1318, 1381, 1401, 1433, 1475, 1505, 1512, 1524, 1599, 1632, 1657, 3001, 3050, 3098, 3099, 3185, 3201, 3494, 3542, 3581
Zero-point energy: 410.7 kJ/mol
Entropy at 298.15 K (vibrations below 60 cm^-1 counted as 60): 386.9 J/(mol K)
Rotational constants (GHz): 2.056, 1.227, 0.841

19
NCc1nnccc1CO C6H9N3O
H 0.1898 1.2854 -2.6433
H 1.2436 -1.0538 1.5117
C -1.0148 -0.5004 -2.5468
C 0.2945 0.3086 -0.7354
C 0.1621 -1.1058 1.3833
H 2.0400 0.7881 0.4076
H -1.4474 -0.1882 2.2455
N -1.4553 -1.5406 -1.8506
O 0.5300 2.1513 0.8188
C 1.2124 1.3108 -0.0846
H -0.1624 -2.1236 1.5999
H 0.1283 1.5649 1.4853
H 1.6401 1.9521 -0.8533
H -1.3893 -0.4352 -3.5588
C -0.2004 -0.8157 -0.0471
N -1.0412 -1.6932 -0.5920
H -0.1537 -0.2623 3.2254
N -0.4390 -0.0960 2.2690
C -0.1376 0.4536 -2.0345

### NCc1nnccc1S(=O)(=O)C1CCCC1, C10H15N3O2S

Harmonic vibrations (cm^-1): 32, 42, 50, 66, 96, 124, 180, 195, 229, 240, 278, 295, 300, 306, 350, 366, 440, 460, 519, 545, 580, 597, 632, 636, 698, 737, 807, 841, 844, 881, 886, 886, 924, 930, 936, 953, 1005, 1014, 1038, 1043, 1052, 1069, 1097, 1101, 1141, 1154, 1163, 1188, 1200, 1221, 1243, 1253, 1266, 1304, 1310, 1317, 1329, 1350, 1356, 1360, 1375, 1386, 1430, 1470, 1489, 1496, 1498, 1517, 1526, 1584, 1605, 1657, 3043, 3045, 3056, 3057, 3065, 3099, 3109, 3112, 3119, 3124, 3137, 3200, 3217, 3491, 3577
Zero-point energy: 669.6 kJ/mol
Entropy at 298.15 K (vibrations below 60 cm^-1 counted as 60): 515.0 J/(mol K)
Rotational constants (GHz): 0.792, 0.367, 0.345

31
NCc1nnccc1S(=O)(=O)C1CCCC1 C10H15N3O2S
C -1.6295 -0.3007 -2.1043
H -2.2582 2.2823 -1.4777
N 1.6759 -0.5149 3.0735
H -0.1692 -2.1230 3.2962
H 3.0630 0.0996 -0.4354
H 4.2856 0.8023 1.6679
H -0.6362 -2.2648 1.5922
C -1.2701 2.0561 -1.8836
C -0.3341 -1.5691 2.3701
N -1.3532 -0.5185 2.4899
S 0.5584 -1.1726 -0.7739
H -2.6845 -0.3856 -1.8455
C -1.3820 0.9579 -2.9366
H -0.8441 2.9823 -2.2644
H -1.3446 -1.2189 -2.6150
C 0.9749 -0.9213 2.0115
C 1.4376 -0.6972 0.7049
C 2.6559 -0.0751 0.5497
H -2.1700 1.1357 -3.6658
H -1.1039 0.0938 3.2577
H 0.6527 1.4963 -1.0992
N 2.8434 0.1067 2.9299
O 1.4273 -0.8609 -1.8741
H -0.5087 1.8603 0.1799
O 0.0834 -2.5161 -0.6097
C -0.8273 -0.0670 -0.7998
H -2.2419 -0.9372 2.7327
H -1.3956 -0.3130 0.0960
C -0.3947 1.4126 -0.8050
C 3.3259 0.3074 1.7090
H -0.4359 0.8626 -3.4711

### NCc1nncn1CC/C=N/c1cccc(/C=N\O)c1, C13H16N6O

Harmonic vibrations (cm^-1): 28, 48, 62, 65, 75, 82, 94, 113, 143, 165, 172, 228, 258, 265, 296, 312, 325, 370, 405, 412, 436, 445, 477, 486, 525, 567, 612, 654, 662, 678, 707, 710, 726, 756, 805, 811, 837, 850, 870, 900, 918, 936, 945, 957, 968, 982, 995, 1003, 1016, 1025, 1040, 1054, 1071, 1103, 1120, 1176, 1184, 1187, 1189, 1220, 1236, 1262, 1273, 1309, 1314, 1324, 1346, 1354, 1375, 1381, 1407, 1408, 1422, 1451, 1467, 1484, 1505, 1515, 1518, 1555, 1564, 1627, 1638, 1660, 1672, 1698, 3038, 3045, 3056, 3078, 3090, 3118, 3147, 3168, 3179, 3195, 3209, 3260, 3272, 3502, 3589, 3818
Zero-point energy: 765.9 kJ/mol
Entropy at 298.15 K (vibrations below 60 cm^-1 counted as 60): 579.3 J/(mol K)
Rotational constants (GHz): 0.492, 0.267, 0.210

36
NCc1nncn1CC/C=N/c1cccc(/C=N\O)c1 C13H16N6O
H -0.3758 0.8164 -0.5277
N -0.8257 -2.5463 0.1184
H 1.3060 -1.0277 -1.9943
H -2.8273 -3.2967 0.3444
C 0.9031 2.8073 1.8939
C -0.2432 3.0117 -2.2212
H 1.3807 -0.8269 -0.2470
H 3.0411 -2.3756 -0.8327
N 2.0804 -2.6918 -0.8422
N -0.6194 2.1422 -3.0882
C 1.0073 3.9862 1.1660
C -0.8377 -1.6321 2.4247
C -2.0884 -2.8437 -0.2940
H -0.1901 4.0096 -2.6397
C -0.2317 -2.0001 -0.9832
N -2.2662 -2.5175 -1.5464
N 0.2907 0.4665 2.0217
H -1.5590 0.0705 1.1907
C 0.3724 1.6727 1.2836
H 0.8073 -2.5682 1.3629
C 0.6209 4.0271 -0.1682
C 0.1206 2.8844 -0.8041
H 1.2193 2.7547 2.9258
H 1.4024 4.8745 1.6376
O -0.6722 0.8554 -2.5685
C -0.2697 -2.6763 1.4576
C -0.0043 1.7080 -0.0566
N -1.0747 -1.9784 -1.9887
H -0.2664 -1.6741 3.3507
H 0.7216 4.9462 -0.7300
H -1.8808 -1.8631 2.6451
C 1.1856 -1.5479 -1.0428
H 1.9909 -3.3328 -1.6201
C -0.7388 -0.2594 1.8354
H -0.4731 -3.6820 1.8220
H -1.0057 0.3071 -3.2849